Calculated geometry (gas phase, Å, at the energy minimum)

35
C11H21NOS
C -1.48 1.50 -1.69
H 1.68 2.01 0.85
H 1.31 -2.13 -3.20
C 0.25 -1.82 -3.25
H -1.08 -0.19 2.77
H -0.64 -2.93 -1.17
C 0.63 2.16 1.10
C -0.11 1.20 -1.09
H 0.22 -1.38 2.89
H -1.92 2.38 -1.22
H -0.68 -2.29 1.09
C 0.83 0.59 3.33
H -0.36 -2.72 -3.39
H -1.67 -1.13 0.23
H -0.28 0.62 4.91
H 0.79 0.50 -2.86
H 0.96 -2.33 -0.75
C -0.02 -0.38 2.54
H 0.51 2.08 -1.27
H -2.16 0.66 -1.55
H 0.12 -1.18 -4.12
C -0.09 -2.02 -0.92
H 1.58 -0.13 -1.42
H -1.25 1.22 0.75
O 0.65 0.44 4.72
C 0.17 -0.33 1.02
H 0.33 3.13 0.70
C -0.21 1.05 0.46
C -0.64 -1.46 0.38
H 1.24 -0.51 0.81
N -0.19 -1.12 -2.05
C 0.59 0.09 -1.87
H 1.89 0.41 3.15
S 0.46 2.32 2.89
H -1.41 1.68 -2.76
SMILES: C[C@@H]1CN(C)CC[C@@H]2C[C@H](O)SC[C@H]21

35
C11H21NOS
H -0.15 -3.02 -0.40
C 1.28 1.47 0.69
C -0.75 0.35 -2.47
H -1.59 0.56 2.09
H -0.11 0.29 3.00
H 1.63 -1.31 -3.84
C -0.87 -1.99 2.03
C 0.15 2.67 2.45
C -0.65 -0.91 -0.25
H 1.80 0.19 -1.00
H 1.97 0.81 1.25
H 0.87 -1.02 1.26
H -0.82 2.82 2.92
H -0.61 -0.77 -4.28
H -0.64 -2.98 1.62
C -0.14 -0.76 -3.29
H -1.73 -1.09 -0.28
H 0.87 2.38 3.24
H -0.47 1.30 -2.94
H 1.12 -1.94 -0.95
H -0.53 -1.98 3.06
C -0.37 0.41 -0.98
H 1.78 2.44 0.63
O 1.25 -0.54 -3.40
C 0.04 -2.09 -0.93
H -1.83 0.25 -2.55
N 0.04 1.67 1.41
S -0.53 -2.39 -2.61
H 0.47 3.62 2.02
H 1.21 1.76 -1.45
H -1.03 1.16 -0.55
C -0.51 0.44 1.98
C -0.22 -0.87 1.23
H -1.95 -1.88 2.03
C 1.05 0.94 -0.75
SMILES: C[C@@H]1CN(C)CC[C@H]2C[C@@H](O)SC[C@H]21

21
C8H9NO2S
H 1.06 -0.37 3.51
C -1.67 1.54 0.43
H -2.79 0.80 -1.24
O 2.20 1.68 2.32
O 2.98 -0.14 0.79
C -0.48 1.47 1.15
N 1.73 -0.67 2.83
C -0.87 -0.15 -1.12
C -0.19 -1.67 -2.98
H 1.57 -1.60 2.47
H -2.13 -0.97 -2.67
C -1.86 0.73 -0.68
H -0.46 -2.24 -3.86
H 0.85 -1.68 -2.69
H 1.11 -0.90 -0.68
C 0.50 0.57 0.73
S 2.00 0.44 1.65
C 0.32 -0.23 -0.39
H -0.30 2.11 2.00
C -1.11 -0.97 -2.31
H -2.44 2.23 0.74
SMILES: C=Cc1cccc(S(N)(=O)=O)c1

24
C11H11NO
C 0.23 1.44 -0.81
C 1.35 1.69 -2.84
C -3.02 1.47 0.55
C 0.14 -0.80 -0.06
H 0.58 1.63 -3.61
C -0.39 1.95 0.46
C -0.90 -1.71 0.09
H 2.12 2.37 -3.20
H -1.75 -1.64 -0.57
C 1.26 -0.85 0.77
H -0.20 3.02 0.50
H 2.19 -1.85 2.42
C 1.32 -1.81 1.77
C -0.82 -2.67 1.08
O 0.08 0.11 -1.10
N 0.78 2.24 -1.62
H 1.77 0.69 -2.70
H -1.63 -3.38 1.20
H 0.34 -3.47 2.71
H 2.07 -0.14 0.62
C 0.29 -2.72 1.93
C -1.83 1.69 0.51
H -4.06 1.28 0.58
H 0.08 1.48 1.33
SMILES: C#CC/C(=N/C)Oc1ccccc1

41
C15H18N4O4
O -6.63 0.30 -2.04
H 5.53 -0.13 -2.14
C 4.03 -2.68 0.81
H -1.58 0.68 -2.97
H -2.03 -0.83 -2.13
H 7.15 -0.10 -1.39
H 3.50 0.19 -0.94
H 5.79 0.79 -0.67
H -2.55 2.12 4.12
O 6.62 -2.12 -0.04
N -5.45 1.04 -1.90
H 4.84 -3.34 1.10
H -2.14 -0.88 1.11
C 3.31 -0.69 -0.35
H 0.68 -2.22 1.14
N 1.03 -0.00 -0.40
C -1.93 1.56 2.17
N -2.59 1.67 0.99
H 2.50 -3.77 1.83
H -4.63 -0.78 -1.39
C 6.08 -0.11 -1.20
H -3.37 2.30 0.91
N -0.15 -0.41 -0.33
H -2.95 3.34 2.88
C -2.21 2.61 3.21
O -1.13 0.65 2.36
C -1.09 0.59 -0.77
O -2.82 -0.62 0.47
H -1.28 3.12 3.43
C -2.44 0.63 -0.00
C 5.76 -1.33 -0.37
H -0.63 1.58 -0.83
C -3.15 0.89 -1.35
C 1.70 -2.06 0.83
C -1.91 0.25 -2.03
C -4.48 0.28 -1.55
H -3.19 1.96 -1.55
C 2.00 -0.95 0.04
H -7.26 0.97 -2.31
C 4.33 -1.56 0.03
C 2.72 -2.92 1.21
SMILES: CC(=O)N[C@@]1(O)[C@H](/C=N/O)C[C@@H]1/N=N/c1cccc(C(C)=O)c1